# Geometry (computed, gas phase, Å, at the energy minimum)

## Fc1ccc(CC=C=Cc2ccncc2)cc1, C15H12FN

29
Fc1ccc(CC=C=Cc2ccncc2)cc1
F 3.417 2.476 -0.345
C 2.252 2.047 -0.859
C 2.251 1.452 -2.106
C 1.039 1.008 -2.627
C -0.148 1.162 -1.917
C -1.445 0.621 -2.450
C -1.833 -0.699 -1.817
C -1.081 -1.332 -0.957
C -0.294 -1.900 -0.071
C -0.342 -1.613 1.369
C -1.311 -0.789 1.942
C -1.274 -0.552 3.307
N -0.355 -1.066 4.133
C 0.566 -1.856 3.579
C 0.615 -2.157 2.223
C -0.104 1.771 -0.662
C 1.094 2.219 -0.122
H 3.178 1.341 -2.648
H 1.022 0.533 -3.599
H -1.380 0.488 -3.532
H -2.253 1.335 -2.274
H -2.787 -1.128 -2.104
H 0.456 -2.606 -0.407
H -2.084 -0.344 1.330
H -2.019 0.084 3.767
H 1.305 -2.269 4.253
H 1.392 -2.803 1.839
H -1.018 1.890 -0.094
H 1.140 2.688 0.850

Rotational constants (GHz): 0.650, 0.326, 0.255

## CO/C=C/c1ccc(OC)cc1, C10H12O2

24
CO/C=C/c1ccc(OC)cc1
C -4.224 -1.386 -1.501
O -3.953 -1.044 -0.156
C -2.689 -0.642 0.107
C -1.677 -0.514 -0.761
C -0.329 -0.083 -0.372
C 0.186 -0.261 0.911
C 1.461 0.183 1.256
C 2.258 0.804 0.299
O 3.518 1.267 0.525
C 4.028 1.111 1.833
C 1.770 0.970 -0.997
C 0.500 0.531 -1.321
H -5.259 -1.709 -1.531
H -3.572 -2.195 -1.834
H -4.088 -0.523 -2.156
H -2.577 -0.414 1.158
H -1.836 -0.699 -1.815
H -0.401 -0.774 1.660
H 1.820 0.020 2.261
H 3.409 1.635 2.564
H 4.098 0.057 2.108
H 5.021 1.548 1.822
H 2.403 1.446 -1.732
H 0.133 0.673 -2.329

Rotational constants (GHz): 3.629, 0.355, 0.326